Tautomers, calculated (gas phase, 298.15 K, ±0.4 to 1 kcal/mol)

tautomer A,tautomer B,ΔH (A to B) (kcal/mol),ΔG (A to B) (kcal/mol),B at equilibrium (%)
CS(=O)N1C(=O)CC(O)=NC1=O,CS(=O)N1C(=O)CC(=O)NC1=O,-13.4,-13.4,>99
CS(=O)n1c(=O)cc(O)[nH]c1=O,CS(=O)N1C(=O)CC(=O)NC1=O,-9.2,-9.5,>99
CS(=O)n1c(O)cc(=O)nc1O,CS(=O)N1C(=O)CC(=O)NC1=O,-23.8,-24.8,>99
CS(=O)n1c(O)nc(O)cc1=O,CS(=O)N1C(=O)CC(=O)NC1=O,-9.0,-10.5,>99
CSCN=C(O)NCS(C)(=O)=O,CSCNC(=O)NCS(C)(=O)=O,-14.7,-14.8,>99
CSCNC(O)=NCS(C)(=O)=O,CSCNC(=O)NCS(C)(=O)=O,-13.4,-13.9,>99
OCC=CC=C(O)CS,O=C(C=CCCO)CS,-7.7,-8.8,>99
OCCC=CC(O)C=S,O=C(C=CCCO)CS,-15.8,-16.1,>99
OCC=CCC(O)=CS,O=C(C=CCCO)CS,-8.3,-8.4,>99
OCC=CCC(O)C=S,O=C(C=CCCO)CS,-14.6,-15.8,>99
COCCC(C)=C(O)O,COCCC(C)C(=O)O,-21.0,-21.2,>99
C=Cn1ccc(N(NC(O)c2coc(C(CO)NO)n2)C(=N)O)n1,C=Cn1ccc(N(NC(O)c2coc(C(CO)NO)n2)C(N)=O)n1,-20.2,-21.0,>99
CSc1nnc(SC)[nH]1,CSc1n[nH]c(SC)n1,-5.3,-5.5,>99
[O-][N+](O)=CCOCc1nnon1,O=[N+]([O-])CCOCc1nnon1,-14.4,-14.2,>99
N=C(O)CC(N)CS,NC(=O)CC(N)CS,-11.3,-12.5,>99
NC(O)=CC(N)CS,NC(=O)CC(N)CS,-19.2,-19.8,>99
COC(=O)N(N)C1(C(OC)c2nn[nH]n2)CCC1,COC(=O)N(N)C1(C(OC)c2nnn[nH]2)CCC1,0.0,-0.5,68
C=CC(=CO)Cc1ccccc1,C=CC(C=O)Cc1ccccc1,-3.6,-4.0,>99
N#CC1CC(F)=C(O)O1,N#CC1CC(F)C(=O)O1,-26.4,-26.0,>99
NCOC(=O)c1ccnc(=S)[nH]1,NCOC(=O)c1ccnc(S)n1,-5.2,-5.4,>99
NCOC(=O)c1cc[nH]c(=S)n1,NCOC(=O)c1ccnc(S)n1,-7.3,-7.4,>99